## Computed heats of reaction (isolated molecules, 298.15 K, machine-learned potential, ±0.6 kcal/mol)

| reaction | reaction enthalpy (kcal/mol) | ΔG (kcal/mol) |
| --- | --- | --- |
| N#CCC(N)(Cl)C1CO1 + hydrogen chloride, Cl ⇌ N#CCC(N)C1CO1 + chlorine, ClCl | 33.6 | 32.7 |
| NC(=O)CC(N)C1CO1 ⇌ N#CCC(N)C1CO1 + water, O | 18.6 | 7.3 |
| N#CCC(N)C1OC1Cl + hydrogen chloride, Cl ⇌ N#CCC(N)C1CO1 + chlorine, ClCl | 30.3 | 29.9 |
| N#CCC(N)C(O)CO ⇌ N#CCC(N)C1CO1 + water, O | 24.4 | 13.1 |
| N#CCC(N)(Cl)CC=O + hydrogen chloride, Cl ⇌ N#CCC(N)CC=O + chlorine, ClCl | 32.7 | 31.8 |
| N#CCC(N)CC(O)O ⇌ N#CCC(N)CC=O + water, O | 6.9 | -4.6 |
| N#CCC(N)CC(O)C#N ⇌ N#CCC(N)CC=O + hydrogen cyanide, C#N | 12.8 | 1.2 |
| propanal, CCC=O + N#CCCN ⇌ N#CCC(N)CC=O + methane, C | -5.9 | -3.3 |